Geometry and vibrations of Nc1ccnc2c1C[C@](Cl)(C(=O)[C@H]1COCO1)CC2, C13H15ClN2O3 (calculated, gas phase, Å, at the energy minimum)

Harmonic vibrations (cm^-1): 35, 53, 56, 86, 110, 117, 166, 179, 188, 210, 238, 256, 281, 295, 330, 361, 367, 379, 464, 471, 485, 508, 520, 533, 550, 577, 605, 646, 683, 705, 743, 748, 768, 822, 836, 853, 897, 920, 954, 973, 979, 993, 1008, 1017, 1048, 1063, 1080, 1115, 1126, 1128, 1135, 1157, 1194, 1206, 1220, 1228, 1236, 1268, 1280, 1282, 1292, 1308, 1314, 1351, 1356, 1357, 1377, 1387, 1399, 1429, 1469, 1480, 1488, 1498, 1516, 1516, 1552, 1632, 1637, 1674, 1752, 3022, 3022, 3026, 3037, 3056, 3058, 3076, 3106, 3141, 3141, 3164, 3167, 3189, 3584, 3690
Zero-point energy: 171.5 kcal/mol
Entropy at 298.15 K (vibrations below 60 cm^-1 counted as 60): 543.0 J/(mol K)
Rotational constants (GHz): 0.857, 0.204, 0.185

34
Nc1ccnc2c1C[C@](Cl)(C(=O)[C@H]1COCO1)CC2 C13H15ClN2O3
O 2.259 -1.321 0.973
O 2.831 -2.588 -3.111
C -1.373 0.723 1.365
C 0.619 1.263 -0.601
C -2.245 0.588 2.456
H 2.413 -1.118 -4.453
C -1.640 1.725 0.434
Cl -0.569 -1.121 -1.255
C 2.655 -2.644 -1.708
N -2.044 -0.401 3.404
C -0.736 1.937 -0.749
H -0.480 -1.222 1.489
C 2.049 -1.497 -3.502
C 1.809 -0.910 -0.073
H -4.052 1.360 3.346
C 0.469 -0.175 -0.114
H 1.169 1.292 -1.537
N -2.695 2.547 0.504
H 1.704 -3.120 -1.453
H 0.581 0.079 1.985
H 0.991 -1.774 -3.556
H -2.538 -0.272 4.270
C -0.187 -0.197 1.256
H -1.242 1.560 -1.639
H 3.479 -3.193 -1.268
H -4.375 3.052 1.572
C -3.348 1.436 2.529
H 3.653 -0.820 -1.075
O 2.219 -0.500 -2.505
C 2.644 -1.154 -1.323
H -0.611 3.009 -0.893
H 1.211 1.780 0.160
C -3.525 2.382 1.534
H -1.096 -0.706 3.538